# Bond dissociation enthalpies of Cc1cccc(F)c1Cl, calculated (gas phase, 298.15 K, from a machine-learned potential, ±0.5 kcal/mol)

| bond | radicals formed | bond dissociation enthalpy (kcal/mol) |
| --- | --- | --- |
| C-C | methyl radical ([CH3]) + Fc1ccc[c]c1Cl | 106.0 |
| C-F | Cc1ccc[c]c1Cl + fluorine atom ([F]) | 125.5 |
| C-Cl | Cc1[c]c(F)ccc1 + chlorine atom ([Cl]) | 97.4 |
| C-H | [CH2]c1cccc(F)c1Cl + hydrogen atom ([H]) | 90.3 |
| C-H | Cc1[c]ccc(F)c1Cl + hydrogen atom ([H]) | 113.5 |
| C-H | Cc1c[c]cc(F)c1Cl + hydrogen atom ([H]) | 113.4 |
| C-H | Cc1cc[c]c(F)c1Cl + hydrogen atom ([H]) | 115.4 |